Calculated geometry of O=C(O)c1ccc(O[C@H]2C[C@H](/C=N\O)CO2)cc1, C12H13NO5 (isolated molecules, Å, at the energy minimum):

31
C12H13NO5
C 2.52 0.36 -1.14
H 1.76 2.36 -0.80
H 4.68 1.95 -0.84
C -0.91 -1.63 0.55
O 1.64 -0.12 0.94
H -0.00 -1.86 1.09
H -2.13 -2.98 1.67
H -6.35 -2.71 0.31
H 2.29 0.47 -2.20
C -0.90 -0.67 -0.47
C -3.29 -1.91 0.24
H 3.17 4.86 1.14
O 2.88 4.02 0.78
C 3.82 2.39 -0.36
O -5.61 -2.20 -0.04
C -4.53 -2.60 0.65
C -2.09 -0.33 -1.12
C 2.02 1.26 1.04
C -3.27 -0.95 -0.77
C 2.50 1.68 -0.37
H -2.05 0.41 -1.91
H 1.17 1.85 1.36
O -4.60 -3.44 1.51
H 1.55 -1.52 -0.51
H -4.19 -0.69 -1.27
C 1.47 -0.44 -0.41
H 2.80 1.33 1.79
O 0.21 -0.02 -0.91
N 4.05 3.52 0.18
C -2.10 -2.24 0.89
H 3.48 -0.14 -1.03

Rotational constants (GHz): 1.378, 0.146, 0.144